Conformers, calculated (isolated molecules, atoms numbered as in the SMILES, hydrogens last, ±0.4 kJ/mol)

**O=C(N[C@H]1C[C@H]2CCCC[C@H]2CN1)[C@@H]1CCCOC1**

conformer,shape,energy above the lowest (kJ/mol)
1,O1-C2-N3-C4 -3°; C2-N3-C4-C5 169°; O1-C2-C14-C15 -85°; hydrogen bond N3-H···O18 2.05 Å,0.0
2,O1-C2-N3-C4 4°; C2-N3-C4-C5 79°; O1-C2-C14-C15 -75°; hydrogen bond N3-H···O18 2.08 Å,2.0
3,O1-C2-N3-C4 -5°; C2-N3-C4-C5 166°; O1-C2-C14-C15 31°,2.4
4,O1-C2-N3-C4 4°; C2-N3-C4-C5 84°; O1-C2-C14-C15 -72°; hydrogen bond N3-H···O18 2.10 Å,2.4
5,O1-C2-N3-C4 -3°; C2-N3-C4-C5 171°; O1-C2-C14-C15 176°,5.7

**O=C(N[C@H]1C[C@@H]2CCCC[C@H]2CN1)[C@H]1CCCOC1**

conformer,shape,energy above the lowest (kJ/mol)
1,O1-C2-N3-C4 -2°; C2-N3-C4-C5 177°; O1-C2-C14-C15 -26°,0.0
2,O1-C2-N3-C4 0°; C2-N3-C4-C5 175°; O1-C2-C14-C15 -62°,3.2
3,O1-C2-N3-C4 6°; C2-N3-C4-C5 75°; O1-C2-C14-C15 -83°,9.3
4,O1-C2-N3-C4 170°; C2-N3-C4-C5 158°; O1-C2-C14-C15 -24°,17.4

**O=C(N[C@H]1C[C@@H]2CCCC[C@H]2CN1)[C@@H]1CCCOC1**

conformer,shape,energy above the lowest (kJ/mol)
1,O1-C2-N3-C4 -9°; C2-N3-C4-C5 71°; O1-C2-C14-C15 54°; N3 on C4 axial; C7 on C6 equatorial; C10 on C11 equatorial; C5 on C6 equatorial; C12 on C11 equatorial; C2 on C14 equatorial,0.0
2,O1-C2-N3-C4 -8°; C2-N3-C4-C5 71°; O1-C2-C14-C15 53°; N3 on C4 axial; C7 on C6 equatorial; C10 on C11 equatorial; C5 on C6 equatorial; C12 on C11 equatorial; C2 on C14 equatorial,0.0
3,O1-C2-N3-C4 -9°; C2-N3-C4-C5 73°; O1-C2-C14-C15 173°; N3 on C4 axial; C7 on C6 equatorial; C10 on C11 equatorial; C5 on C6 equatorial; C12 on C11 equatorial; C2 on C14 equatorial,4.6
4,O1-C2-N3-C4 -9°; C2-N3-C4-C5 73°; O1-C2-C14-C15 -135°; N3 on C4 axial; C7 on C6 equatorial; C10 on C11 equatorial; C5 on C6 equatorial; C12 on C11 equatorial; C2 on C14 equatorial,7.8
5,O1-C2-N3-C4 -10°; C2-N3-C4-C5 175°; O1-C2-C14-C15 64°,20.4

**O=C(N[C@H]1C[C@H]2CCCC[C@H]2N1)c1ccccc1**

conformer,shape,energy above the lowest (kJ/mol)
1,O1-C2-N3-C4 -7°; C2-N3-C4-C5 73°; O1-C2-C13-C14 -159°; C5 on C6 axial; N12 on C11 equatorial,0.0
2,O1-C2-N3-C4 -4°; C2-N3-C4-C5 68°; O1-C2-C13-C14 164°; C5 on C6 axial; N12 on C11 equatorial,1.5
3,O1-C2-N3-C4 4°; C2-N3-C4-C5 -180°; O1-C2-C13-C14 157°; C5 on C6 axial; N12 on C11 equatorial,6.6
4,O1-C2-N3-C4 2°; C2-N3-C4-C5 -66°; O1-C2-C13-C14 154°; C5 on C6 equatorial; N12 on C11 axial; hydrogen bond N12-H···O1 2.25 Å,7.3
5,O1-C2-N3-C4 -8°; C2-N3-C4-C5 65°; O1-C2-C13-C14 -157°; C5 on C6 equatorial; N12 on C11 axial,13.6

**O=C(N[C@H]1C[C@H]2CCCC[C@@H]2N1)c1ccccc1**

conformer,shape,energy above the lowest (kJ/mol)
1,O1-C2-N3-C4 -5°; C2-N3-C4-C5 71°; O1-C2-C13-C14 -159°; C5 on C6 equatorial; N12 on C11 equatorial,0.0
2,O1-C2-N3-C4 5°; C2-N3-C4-C5 178°; O1-C2-C13-C14 -20°; C5 on C6 equatorial; N12 on C11 equatorial,1.3
3,O1-C2-N3-C4 -5°; C2-N3-C4-C5 68°; O1-C2-C13-C14 -20°; C5 on C6 equatorial; N12 on C11 equatorial,1.4
4,O1-C2-N3-C4 0°; C2-N3-C4-C5 -60°; O1-C2-C13-C14 -154°; C5 on C6 equatorial; N12 on C11 equatorial,7.2
5,O1-C2-N3-C4 1°; C2-N3-C4-C5 85°; O1-C2-C13-C14 21°; C5 on C6 equatorial; N12 on C11 equatorial,11.1

**O=C(N[C@H]1C[C@@H]2CCCC[C@H]2N1)c1ccccc1**

conformer,shape,energy above the lowest (kJ/mol)
1,O1-C2-N3-C4 -6°; C2-N3-C4-C5 82°; O1-C2-C13-C14 -159°; C5 on C6 equatorial; N12 on C11 equatorial,0.0
2,O1-C2-N3-C4 2°; C2-N3-C4-C5 -60°; O1-C2-C13-C14 -23°; C5 on C6 equatorial; N12 on C11 equatorial,12.5
3,O1-C2-N3-C4 9°; C2-N3-C4-C5 -52°; O1-C2-C13-C14 -23°; C5 on C6 equatorial; N12 on C11 equatorial,17.1
4,O1-C2-N3-C4 -8°; C2-N3-C4-C5 68°; O1-C2-C13-C14 -159°; C5 on C6 equatorial; N12 on C11 equatorial,20.3